**Acidities of NCCC(N)CCO (calculated, gas phase, 298.15 K, ±0.5 kcal/mol)**

ion formed: atom, deprotonation enthalpy (kcal/mol)
- NCCC(N)CC[O-]: O, 365.8
- [NH-]C(CCN)CCO: N, 371.3